## Tautomeric equilibria, computed (gas phase, 298.15 K, machine-learned potential, ±0.4 kcal/mol)

tautomer A: tautomer B; ΔH (A to B) (kcal/mol); ΔG (A to B) (kcal/mol)
- C=C(O)C=C[NH+]([O-])O: CC(=O)CC[N+](=O)[O-]; -43.5; -44.6
- CC(=O)CC=[N+]([O-])O: CC(=O)CC[N+](=O)[O-]; -12.9; -12.7
- CC(O)=CC[N+](=O)[O-]: CC(=O)CC[N+](=O)[O-]; -8.3; -9.1
- C=C(O)CC=[N+]([O-])O: CC(=O)CC[N+](=O)[O-]; -22.0; -23.0